Conformers of SCCBr, computed (isolated molecules, atoms numbered as in the SMILES, hydrogens last, machine-learned potential, ±0.4 kJ/mol)

conformer: shape, ΔE (kJ/mol)
1: H5-S1-C2-C3 -69°; S1-C2-C3-Br4 -178°, 0.00
2: H5-S1-C2-C3 -62°; S1-C2-C3-Br4 69°, 1.52
3: H5-S1-C2-C3 179°; S1-C2-C3-Br4 -180°, 6.85
4: H5-S1-C2-C3 -69°; S1-C2-C3-Br4 -66°, 8.00
5: H5-S1-C2-C3 153°; S1-C2-C3-Br4 63°, 9.97